## Enthalpies of homolysis, calculated (isolated molecules, 298.15 K, from a machine-learned potential, ±2 kJ/mol)

### COP(=O)(O)OCP(C)C

bond  radicals formed              enthalpy of homolysis (kJ/mol)
O-P   CO[P](=O)OCP(C)C + [OH]      514
O-H   COP([O])(=O)OCP(C)C + [H]    482
O-P   C[O] + CP(C)CO[P](=O)O       473
O-P   CO[P](=O)O + CP(C)C[O]       441
C-H   [CH2]OP(=O)(O)OCP(C)C + [H]  420
C-H   [CH2]P(C)COP(=O)(O)OC + [H]  416
C-H   COP(=O)(O)O[CH]P(C)C + [H]   402
C-O   [CH3] + CP(C)COP([O])(=O)O   378
C-O   COP([O])(=O)O + [CH2]P(C)C   361
C-P   COP(=O)(O)OC[P]C + [CH3]     319
C-P   [CH2]OP(=O)(O)OC + C[P]C     303

### COP(=O)(O)OCS(C)(=O)=O

bond  radicals formed                   enthalpy of homolysis (kJ/mol)
O-P   CO[P](=O)OCS(C)(=O)=O + [OH]      537
O-H   COP([O])(=O)OCS(C)(=O)=O + [H]    502
O-P   CO[P](=O)O + CS(=O)(=O)C[O]       489
O-P   C[O] + CS(=O)(=O)CO[P](=O)O       483
C-H   [CH2]S(=O)(=O)COP(=O)(O)OC + [H]  439
C-H   [CH2]OP(=O)(O)OCS(C)(=O)=O + [H]  419
C-H   COP(=O)(O)O[CH]S(C)(=O)=O + [H]   409
C-O   COP([O])(=O)O + [CH2]S(C)(=O)=O   398
C-O   [CH3] + CS(=O)(=O)COP([O])(=O)O   394
C-S   COP(=O)(O)OC[S](=O)=O + [CH3]     308
C-S   [CH2]OP(=O)(O)OC + C[S](=O)=O     303